## Computed heats of reaction (isolated molecules, 298.15 K, ±0.8 kcal/mol)

| reaction | type | heat of reaction (kcal/mol) |
| --- | --- | --- |
| 2-methylthiopyridine (CSc1ccccn1) + chlorine (ClCl) → CSc1ccc(Cl)cn1 + hydrogen chloride (Cl) | chlorination of the aromatic ring | -28.2 |
| 2-methylthiopyridine (CSc1ccccn1) + hydrogen peroxide (OO) → 2-methylsulfinylpyridine (CS(=O)c1ccccn1) + water (O) | oxidation of the sulfur atom with hydrogen peroxide | -49.0 |
| C=CC(CC(C=C)S(C)=O)c1ccc(Cl)cc1 + chlorine (ClCl) → C=CC(CC(C=C)S(C)=O)c1ccc(Cl)cc1Cl + hydrogen chloride (Cl) | chlorination of the aromatic ring | -27.1 |
| C=CC(CC(C=C)S(C)=O)c1ccc(Cl)cc1 + chlorine (ClCl) → C=CC(CC(C=C)S(C)=O)c1ccc(Cl)c(Cl)c1 + hydrogen chloride (Cl) | chlorination of the aromatic ring | -26.1 |